# Bond dissociation enthalpies, calculated (isolated molecules, 298.15 K, machine-learned potential, ±2 kJ/mol)

## NC(=O)C1CCN(S)CC1

bond	radicals formed	bond dissociation enthalpy (kJ/mol)
N-S	NC(=O)C1CC[N]CC1 + sulfanyl radical, [SH]	265.1
S-H	NC(=O)C1CCN([S])CC1 + hydrogen atom, [H]	296.1
C-C	N[C]=O + SN1CC[CH]CC1	360.3
C-H	NC(=O)[C]1CCN(S)CC1 + hydrogen atom, [H]	387.6
C-H	NC(=O)C1C[CH]N(S)CC1 + hydrogen atom, [H]	391.3
C-N	amino radical, [NH2] + O=[C]C1CCN(S)CC1	411.8
C-H	NC(=O)C1[CH]CN(S)CC1 + hydrogen atom, [H]	418.6
N-H	[NH]C(=O)C1CCN(S)CC1 + hydrogen atom, [H]	467.6

## O=C(NC1CCc2nn[nH]c21)c1cc(O)[nH]n1

bond	radicals formed	bond dissociation enthalpy (kJ/mol)
O-H	[O]c1cc(C(=O)NC2CCc3nn[nH]c32)n[nH]1 + hydrogen atom, [H]	330.8
C-H	O=C(N[C]1CCc2nn[nH]c21)c1cc(O)[nH]n1 + hydrogen atom, [H]	337.4
C-N	[NH]C(=O)c1cc(O)[nH]n1 + [CH]1CCc2nn[nH]c21	373.6
C-H	O=C(NC1C[CH]c2nn[nH]c21)c1cc(O)[nH]n1 + hydrogen atom, [H]	381.3
N-H	O=C(NC1CCc2nn[nH]c21)C1=N[N]C(O)=C1 + hydrogen atom, [H]	400.7
C-H	O=C(NC1[CH]Cc2nn[nH]c21)c1cc(O)[nH]n1 + hydrogen atom, [H]	410.3
C-N	O=[C]c1cc(O)[nH]n1 + [NH]C1CCc2nn[nH]c21	435.1
N-H	O=C(NC1CCC2=C1[N]N=N2)c1cc(O)[nH]n1 + hydrogen atom, [H]	436.7
C-C	O=[C]NC1CCc2nn[nH]c21 + Oc1c[c]n[nH]1	464.8
N-H	O=C([N]C1CCc2nn[nH]c21)c1cc(O)[nH]n1 + hydrogen atom, [H]	468.6
C-O	O=C(NC1CCc2nn[nH]c21)c1c[c][nH]n1 + hydroxyl radical, [OH]	488.7
C-H	O=C(NC1CCc2nn[nH]c21)c1[c]c(O)[nH]n1 + hydrogen atom, [H]	513.7

## Clc1ccc(-c2ccno2)cc1

bond	radicals formed	bond dissociation enthalpy (kJ/mol)
C-Cl	chlorine atom, [Cl] + [c]1ccc(-c2ccno2)cc1	406.0
C-H	Clc1c[c]c(-c2ccno2)cc1 + hydrogen atom, [H]	473.4
C-H	Clc1[c]cc(-c2ccno2)cc1 + hydrogen atom, [H]	480.4
C-H	Clc1ccc(-c2c[c]no2)cc1 + hydrogen atom, [H]	490.0
C-H	Clc1ccc(-c2[c]cno2)cc1 + hydrogen atom, [H]	506.7
C-C	Clc1cc[c]cc1 + [c]1ccno1	530.5

## CC(=O)CCC[N+](C)(C)[O-]

bond	radicals formed	bond dissociation enthalpy (kJ/mol)
C-C	acetyl radical, C[C]=O + [CH2]CC[N+](C)(C)[O-]	365.6
C-C	[CH2]C(C)=O + [CH2]C[N+](C)(C)[O-]	366.7
C-C	methyl radical, [CH3] + C[N+](C)([O-])CCC[C]=O	367.8
C-H	CC(=O)[CH]CC[N+](C)(C)[O-] + hydrogen atom, [H]	383.8
C-C	[CH2]CC(C)=O + [CH2][N+](C)(C)[O-]	394.1
C-H	[CH2]C(=O)CCC[N+](C)(C)[O-] + hydrogen atom, [H]	408.9
C-H	CC(=O)C[CH]C[N+](C)(C)[O-] + hydrogen atom, [H]	409.5
C-H	CC(=O)CC[CH][N+](C)(C)[O-] + hydrogen atom, [H]	416.9
C-H	[CH2][N+](C)([O-])CCCC(C)=O + hydrogen atom, [H]	430.2

## C=Cc1ccc2cc(C(F)(F)F)oc2c1

bond	radicals formed	bond dissociation enthalpy (kJ/mol)
C-H	C=[C]c1ccc2cc(C(F)(F)F)oc2c1 + hydrogen atom, [H]	429.7
C-H	[CH]=Cc1ccc2cc(C(F)(F)F)oc2c1 + hydrogen atom, [H]	464.2
C-H	C=Cc1[c]cc2cc(C(F)(F)F)oc2c1 + hydrogen atom, [H]	472.1
C-H	C=Cc1c[c]c2cc(C(F)(F)F)oc2c1 + hydrogen atom, [H]	475.9
C-C	C=Cc1ccc2c[c]oc2c1 + F[C](F)F	480.4
C-H	C=Cc1[c]c2oc(C(F)(F)F)cc2cc1 + hydrogen atom, [H]	482.2
C-F	C=Cc1ccc2cc([C](F)F)oc2c1 + fluorine atom, [F]	486.5
C-C	vinyl radical, [CH]=C + FC(F)(F)c1cc2cc[c]cc2o1	487.0
C-H	C=Cc1ccc2[c]c(C(F)(F)F)oc2c1 + hydrogen atom, [H]	507.4

## CC(=O)Nc1ncccc1C1CC1

bond	radicals formed	bond dissociation enthalpy (kJ/mol)
C-N	acetyl radical, C[C]=O + [NH]c1ncccc1C1CC1	347.9
C-C	methyl radical, [CH3] + O=[C]Nc1ncccc1C1CC1	369.0
C-H	CC(=O)Nc1ncccc1[C]1CC1 + hydrogen atom, [H]	404.1
N-H	CC(=O)[N]c1ncccc1C1CC1 + hydrogen atom, [H]	408.4
C-H	[CH2]C(=O)Nc1ncccc1C1CC1 + hydrogen atom, [H]	409.6
C-N	CC([NH])=O + [c]1ncccc1C1CC1	446.7
C-H	CC(=O)Nc1n[c]ccc1C1CC1 + hydrogen atom, [H]	451.1
C-H	CC(=O)Nc1ncccc1C1[CH]C1 + hydrogen atom, [H]	457.1
C-C	CC(=O)Nc1[c]cccn1 + [CH]1CC1	465.8
C-H	CC(=O)Nc1ncc[c]c1C1CC1 + hydrogen atom, [H]	470.3
C-H	CC(=O)Nc1nc[c]cc1C1CC1 + hydrogen atom, [H]	478.2